Calculated bonds broken and formed (gas phase, 298.15 K, bond dissociation enthalpies in kJ/mol, from a machine-learned potential, ±1.9 kJ/mol)

S=CCC1CCC1 + ammonia (N) -> aminocyclobutane (NC1CCC1) + CC=S: ΔH 32 kJ/mol
  broken: C-C in S=CCC1CCC1 298, N-H in ammonia (N) 449
  formed: C-N in aminocyclobutane (NC1CCC1) 370, C-H in CC=S 345